Electron affinities of radicals, calculated (isolated molecules, 298.15 K, ±2 kJ/mol)

radical                     anion                        electron affinity (kJ/mol)
CN(C=CC(F)(F)F)C[CH]C(=O)O  CN(C=CC(F)(F)F)C[CH-]C(=O)O  246
CN(C=CC(F)(F)F)CCC([O])=O   CN(C=CC(F)(F)F)CCC(=O)[O-]   380